# Bonds broken and formed, calculated (isolated molecules, 298.15 K, bond dissociation enthalpies in kcal/mol, ±0.5 kcal/mol)

CC(Oc1ccccc1)O[N+](=O)[O-] + C -> COC(C)O[N+](=O)[O-] + c1ccccc1: ΔH 7.7 kcal/mol
  broken: O-C in CC(Oc1ccccc1)O[N+](=O)[O-] 99.4, C-H in C 104.7
  formed: O-C in COC(C)O[N+](=O)[O-] 83.8, C-H in c1ccccc1 112.6

NCNC(=O)NCO + ClCl -> NCNC(=O)NC(O)Cl + Cl: ΔH -31.9 kcal/mol
  broken: C-H in NCNC(=O)NCO 94.4, Cl-Cl in ClCl 57.8
  formed: C-Cl in NCNC(=O)NC(O)Cl 81.1, H-Cl in Cl 103.0

COC(O)CCF + [H][H] -> CF + COC(C)O: ΔH -6.0 kcal/mol
  broken: C-C in COC(O)CCF 94.1, H-H in [H][H] 104.1
  formed: C-H in CF 101.0, C-H in COC(C)O 103.2

CN(C)c1ccc2cc(C=O)oc2c1 + Cl -> CN(C)c1ccc2c(Cl)c(C=O)oc2c1 + [H][H]: ΔH 17.8 kcal/mol
  broken: C-H in CN(C)c1ccc2cc(C=O)oc2c1 120.3, Cl-H in Cl 103.0
  formed: C-Cl in CN(C)c1ccc2c(Cl)c(C=O)oc2c1 101.4, H-H in [H][H] 104.1